Computed bond lengths and angles of c1cc(CCC[C@@H]2CCC[C@@H]3SCC[C@@]34NCN[C@H]24)on1 (isolated molecules, atoms numbered as in the SMILES, hydrogens last):

bond: length (Å)
- C1:C2: 1.419
- C2:C3: 1.357
- C3-C4: 1.487
- C4-C5: 1.531
- C5-C6: 1.524
- C6-C7: 1.529
- C7-C8: 1.537
- C8-C9: 1.531
- C9-C10: 1.531
- C10-C11: 1.532
- C11-S12: 1.829
- S12-C13: 1.835
- C13-C14: 1.529
- C14-C15: 1.530
- C15-N16: 1.482
- N16-C17: 1.471
- C17-N18: 1.448
- N18-C19: 1.464
- C3:O20: 1.346
- O20:N21: 1.395
- N21:C1: 1.306
- C19-C7: 1.527
- C15-C11: 1.534
- C19-C15: 1.550

angle: value (degrees)
- C2-C1-N21: 112.2
- C1-C2-C3: 103.6
- C2-C3-C4: 134.1
- C2-C3-O20: 109.6
- C4-C3-O20: 116.3
- C3-C4-C5: 112.6
- C4-C5-C6: 112.4
- C5-C6-C7: 112.9
- C6-C7-C8: 111.4
- C6-C7-C19: 114.4
- C8-C7-C19: 112.6
- C7-C8-C9: 116.4
- C8-C9-C10: 113.6
- C9-C10-C11: 117.9